Calculated geometry (gas phase, Å, at the energy minimum)

38
C13H14F2N6O2S
H 4.1292 0.3882 0.5937
H -2.7505 -0.4976 -3.5378
C 0.4261 -2.5752 1.6891
O -0.5861 -2.5790 3.8565
C -1.9516 0.1406 -3.1886
C 3.4160 1.0132 0.0740
H -0.7213 1.7891 -3.9927
N -1.9586 -1.3050 -0.8039
H -2.2747 -2.1341 1.0353
C 0.2997 -1.5583 -0.7107
H -3.4101 1.6414 -2.4364
H -1.7420 1.7560 -1.7067
H 0.9340 2.5279 -0.5330
C 2.0644 1.0286 0.6180
O 2.9467 2.4111 -1.5926
N 0.0504 -0.5468 3.0727
C -0.2341 -2.0320 0.4647
F -1.6233 0.7719 3.8964
H -0.7226 -0.6474 4.9796
H 1.4986 -2.4084 1.6071
C -2.3572 1.4266 -2.5309
N 3.9007 1.6190 -0.9450
C 0.9789 1.7774 0.2334
H 0.0839 -0.1593 -2.9784
F 0.3758 1.0080 4.6888
H 0.2433 -3.6412 1.8083
H 3.4586 2.7950 -2.3081
C -1.7386 1.4334 -3.9070
H 1.3407 -1.5132 -0.9789
N 1.8315 0.1731 1.6732
H -2.3667 1.6537 -4.7558
C -0.4932 0.0916 4.2224
S -0.3756 1.3893 1.1874
C -0.8190 -1.1170 -1.4582
N -1.5721 -1.8723 0.3689
C -0.0782 -1.9348 2.9673
N -0.7986 -0.5695 -2.7269
C 0.5954 0.2561 2.0546

Structure: O=C(Cc1cc(NC2CC2)n[nH]1)N(c1nc(/C=N\O)cs1)C(F)F

40
C12H19N3O6
C -1.0604 -1.9216 -0.0342
H 1.9258 -1.1695 0.4751
H -1.6324 -2.6132 0.5811
N 1.4856 1.1865 1.7745
H 0.4838 -0.8972 -2.0205
H -2.9025 -1.6877 -1.2513
C -1.7050 3.2078 2.0939
H -2.1228 2.2093 -0.2163
C -0.0960 -1.0598 0.8004
C 0.9360 -1.5631 -1.2761
C -0.0792 -2.6595 -0.9571
H 2.6537 -2.8209 -1.1172
H 2.9629 -1.2879 -1.9357
O -1.8189 0.0031 -1.2428
O -1.5500 3.8762 0.8588
H -0.5906 1.9046 3.4069
O -1.8507 0.1655 1.8103
H 0.4270 -3.4428 -0.3755
H 0.3541 3.2073 2.6609
H -0.0188 -3.4215 -2.6968
O 2.4086 1.8291 1.3197
H 1.8131 -2.1438 -3.8292
O -0.7306 -3.2029 -2.0769
N 1.1086 -0.8363 -0.0196
C -2.0162 -1.1399 -0.9021
H -2.5459 2.5134 2.0422
H 2.7510 -3.3764 -3.3522
H -1.9228 3.9724 2.8364
C 2.2391 -2.1006 -1.8262
C -0.4318 2.4692 2.4891
C 0.0606 1.5301 1.3791
N 1.9586 -2.8106 -3.0816
H 0.1602 -1.6253 1.6985
H -1.2932 3.4923 -1.1065
C -0.7323 0.2110 1.3551
H 0.8193 2.9935 0.0371
C 0.0319 2.2420 0.0299
H 0.2275 1.5348 -0.7725
C -1.3073 2.9361 -0.1725
O 1.5997 0.2964 2.6141

Structure: NC[C@@H]1N[C@@H](C(=O)C2([N+](=O)[O-])CCOCC2)[C@@H](C=O)[C@H]1O

44
C14H24F2N2SSi
H -0.7692 -0.2557 2.0715
C -1.6310 -0.9323 2.0144
C 0.8740 0.9941 0.8014
C -2.4975 -0.6873 3.2491
C 1.9971 -0.9861 -2.8477
C -3.3780 0.4830 2.8293
N -1.1892 -2.3191 1.9410
H 4.0181 2.7445 -1.8785
C 0.7655 -0.0668 -0.1880
C -3.7774 0.0878 1.4086
H 1.6343 2.6362 -1.2589
Si 2.1925 0.2226 -1.4516
H -0.4654 0.7391 -1.7443
H -2.5747 0.7420 -0.9054
H -4.2313 0.6392 3.4870
S 1.1982 -1.6840 0.5820
H -0.0109 -3.6452 0.8756
C 3.2403 2.5849 -2.6236
C 1.9768 1.9942 -2.0737
H -1.5925 1.3704 0.3945
H 2.1005 -2.0111 -2.4935
H 1.2258 2.0300 -2.8661
H -2.7918 1.4046 2.8171
H -2.7661 -1.4380 0.2396
H -1.9030 -0.4937 4.1416
H -0.6959 -2.5591 2.7921
H -0.7619 -0.9471 -1.4321
H -4.5692 -0.6610 1.4544
H -4.1501 0.9235 0.8164
C -1.8322 0.4561 -0.1565
F 3.0015 3.7810 -3.2266
F 3.7634 1.7671 -3.5906
N 1.0040 1.8829 1.5351
C -0.5907 0.0105 -0.9381
H 4.6436 0.2485 -1.2703
C -0.3695 -2.6189 0.8091
H 3.9008 0.7671 0.2500
H -3.1130 -1.5722 3.4274
H -0.9457 -2.5281 -0.1075
C 3.8242 0.0576 -0.5754
H 2.7666 -0.7957 -3.5969
H 3.9541 -0.9462 -0.1719
H 1.0267 -0.8844 -3.3347
C -2.5017 -0.5350 0.7948

Structure: C[Si](C)(CC(F)F)[C@@]1(C#N)CC[C@@H]2CCC[C@H]2NCS1

44
C14H24F2N2SSi
C -1.2268 -2.0200 0.4770
H -0.1474 -2.1082 0.5929
C -3.3265 -3.1452 0.7816
H -3.1375 -4.1056 -1.1723
N -1.6428 -1.5160 -1.9577
C -1.9318 -3.0227 1.3951
H 0.2314 3.6584 -1.0535
N 2.3914 -1.3438 0.0361
H 3.7736 1.2856 -0.3830
H -2.3549 -0.5456 1.5927
C -0.5107 0.3736 1.0829
F 3.1580 4.2968 -1.5158
H -2.1155 -1.8519 -2.7828
H 0.4799 -1.5748 -1.9689
C 3.8945 3.3373 -0.8853
C 2.0962 2.0870 2.1522
H -3.8542 -4.0418 1.1014
H -0.0155 0.0509 2.0030
C 1.5661 -0.5284 0.0222
H -1.9403 -2.7013 2.4365
H -0.2811 -0.8340 -3.3781
H 1.0635 4.5348 0.2282
C -0.3611 -0.9581 -2.2990
H 1.2307 2.1322 2.8134
F 4.2028 3.8385 0.3504
C -1.6614 -0.5711 0.7487
H 4.8304 3.2369 -1.4320
H -1.4189 -3.9863 1.3485
H -2.1979 -0.1755 -0.1143
H -0.3920 3.6054 0.6006
H 2.6480 1.1717 2.3717
C -1.6484 -2.5352 -0.9181
H 2.7443 2.9331 2.3810
H -0.9604 -3.3538 -1.1718
H -3.7946 -2.4760 -1.2479
H -3.9334 -2.2883 1.0766
S -0.0540 0.7449 -1.6983
C -3.0709 -3.1098 -0.7355
Si 1.5948 2.1516 0.3622
H 2.7960 1.7618 -1.7599
H -0.9316 1.3626 1.2804
C 3.1082 2.0661 -0.7586
C 0.5836 0.5433 0.0001
C 0.5162 3.6203 -0.0027

Structure: C[Si](C)(CC(F)F)[C@@]1(C#N)CC[C@H]2CCC[C@H]2NCS1